# Heats of reaction, computed (isolated molecules, 298.15 K, machine-learned potential, ±0.7 kcal/mol)

reaction: type, reaction enthalpy (kcal/mol), ΔG (kcal/mol), log10 K
CON1CC(F)CC1=O + ClCl = CON1CC(F)(Cl)CC1=O + Cl: chlorination of a saturated carbon, -29.8, -29.0, 21.3
CON1CC(F)CC1=O + ClCl = CON1C(=O)CC(F)C1Cl + Cl: chlorination of a saturated carbon, -30.7, -30.0, 22.0
CON1CC(O)CC1=O = CON1CC(=O)CC1=O + [H][H]: loss of hydrogen from the alcohol, 16.0, 6.7, -4.9
CON1CC(O)CC1=O + ClCl = CON1CC(O)(Cl)CC1=O + Cl: chlorination of a saturated carbon, -32.3, -31.7, 23.3
CON1CC(S)CC1=O + ClCl = CON1C(=O)CC(S)C1Cl + Cl: chlorination of a saturated carbon, -31.8, -31.2, 22.8
CON1CC(S)CC1=O + ClCl = O=C1CC(S)CN1OCCl + Cl: chlorination of a saturated carbon, -31.6, -30.8, 22.6
CON1CC(c2ccccc2)CC1=O + ClCl = O=C1CC(c2ccccc2)CN1OCCl + Cl: chlorination of a saturated carbon, -31.8, -30.9, 22.7
CON1CC(c2ccccc2)CC1=O + ClCl = CON1CC(c2ccc(Cl)cc2)CC1=O + Cl: chlorination of the aromatic ring, -29.1, -28.5, 20.9
CS(=O)(=O)C1CC(=O)N(C#N)C1 + ClCl = CS(=O)(=O)C1CN(C#N)C(=O)C1Cl + Cl: chlorination of a saturated carbon, -24.5, -24.1, 17.7
CS(=O)(=O)C1CC(=O)N(C#N)C1 + ClCl = N#CN1CC(S(=O)(=O)CCl)CC1=O + Cl: chlorination of a saturated carbon, -21.7, -21.4, 15.7
CS(=O)(=O)C1CC(=O)N(C(=O)O)C1 + ClCl = CS(=O)(=O)C1CN(C(=O)O)C(=O)C1Cl + Cl: chlorination of a saturated carbon, -24.6, -23.9, 17.5
CS(=O)(=O)C1CC(=O)N(C(=O)O)C1 + ClCl = CS(=O)(=O)C1(Cl)CC(=O)N(C(=O)O)C1 + Cl: chlorination of a saturated carbon, -26.3, -25.4, 18.6
CS(=O)(=O)C1CC(=O)N(C2CC2)C1 + [H][H] = CCCN1CC(S(C)(=O)=O)CC1=O: opening of the three-membered ring with hydrogen, -37.9, -30.3, 22.2
CS(=O)(=O)C1CC(=O)N(C2CC2)C1 + ClCl = CS(=O)(=O)C1CC(=O)N(C2CC2)C1Cl + Cl: chlorination of a saturated carbon, -31.9, -31.3, 23.0
CS(=O)(=O)C1CC(=O)N(Cc2ccccc2)C1 + ClCl = CS(=O)(=O)C1CC(=O)N(Cc2cccc(Cl)c2)C1 + Cl: chlorination of the aromatic ring, -28.9, -28.2, 20.6
CS(=O)(=O)C1CC(=O)N(Cc2ccccc2)C1 + C = CN1CC(S(C)(=O)=O)CC1=O + Cc1ccccc1: exchange of groups with methane, 5.9, 1.8, -1.3
CS(=O)(=O)C1CC(=O)N(Cl)C1 + ClCl = O=C1CC(S(=O)(=O)CCl)CN1Cl + Cl: chlorination of a saturated carbon, -22.2, -21.6, 15.9
CS(=O)(=O)C1CC(=O)N(Cl)C1 + ClCl = CS(=O)(=O)C1CN(Cl)C(=O)C1Cl + Cl: chlorination of a saturated carbon, -25.3, -24.8, 18.2
CS(=O)(=O)C1CC(=O)N(N)C1 + ClCl = CS(=O)(=O)C1CC(=O)N(N)C1Cl + Cl: chlorination of a saturated carbon, -31.2, -30.8, 22.6
CS(=O)(=O)C1CC(=O)N(N)C1 + ClCl = CS(=O)(=O)C1CN(N)C(=O)C1Cl + Cl: chlorination of a saturated carbon, -25.9, -25.6, 18.8
CS(=O)(=O)C1CC(=O)N(S(C)(=O)=O)C1 + ClCl = CS(=O)(=O)C1CN(S(C)(=O)=O)C(=O)C1Cl + Cl: chlorination of a saturated carbon, -24.6, -24.0, 17.6
CS(=O)(=O)C1CC(=O)N(S(C)(=O)=O)C1 + ClCl = CS(=O)(=O)N1CC(S(=O)(=O)CCl)CC1=O + Cl: chlorination of a saturated carbon, -22.3, -21.5, 15.7
CS(=O)(=O)C1CC(=O)N(S)C1 + ClCl = CS(=O)(=O)C1(Cl)CC(=O)N(S)C1 + Cl: chlorination of a saturated carbon, -26.6, -25.7, 18.8
CS(=O)(=O)C1CC(=O)N(S)C1 + ClCl = O=C1CC(S(=O)(=O)CCl)CN1S + Cl: chlorination of a saturated carbon, -22.6, -21.8, 16.0